# Calculated tautomeric equilibria (isolated molecules, 298.15 K, ±0.4 kcal/mol)

| tautomer A | tautomer B | ΔH (A to B) (kcal/mol) | ΔG (A to B) (kcal/mol) |
| --- | --- | --- | --- |
| CCC(=O)CNC(C)=O | CCC(=O)CN=C(C)O | 13.5 | 15.3 |
| CCC(=O)CNC(C)=O | C=C(O)NCC(=O)CC | 25.1 | 26.0 |
| CCC(=O)CNC(C)=O | CCC(O)=CN=C(C)O | 17.3 | 18.3 |
| CCC(=O)CNC(C)=O | CCC(O)=CNC(C)=O | 7.3 | 8.7 |
| CCC(=O)CO | CCC(O)C=O | 4.2 | 4.8 |
| CCC(=O)CO | CC=C(O)CO | 11.7 | 11.9 |
| CCC(=O)CO | CCC(O)=CO | 10.5 | 10.7 |
| CCC(=O)CS(C)(=O)=O | CC=C(O)CS(C)(=O)=O | 7.5 | 7.8 |
| CCC(=O)CS(C)(=O)=O | CCC(O)=CS(C)(=O)=O | 4.4 | 5.0 |
| CN(C)C(=O)CS | CN(C)C(O)C=S | 26.1 | 27.4 |
| CN(C)C(=O)CS | CN(C)C(O)=CS | 16.7 | 17.9 |